Conformers of Nc1ccc(CC(=O)Cc2ccc(F)cc2)cc1, calculated (isolated molecules, atoms numbered as in the SMILES, hydrogens last, ±0.4 kJ/mol):

| conformer | shape | ΔE (kJ/mol) |
| --- | --- | --- |
| 1 | H19-N1-C2-C3 -27°; C4-C5-C6-C7 65°; C5-C6-C7-O8 -124°; C6-C7-C9-C10 -93°; C7-C9-C10-C11 -57° | 0.00 |
| 2 | H19-N1-C2-C3 -27°; C4-C5-C6-C7 57°; C5-C6-C7-O8 -88°; C6-C7-C9-C10 -53°; C7-C9-C10-C11 112° | 1.83 |
| 3 | H19-N1-C2-C3 -157°; C4-C5-C6-C7 -118°; C5-C6-C7-O8 -126°; C6-C7-C9-C10 60°; C7-C9-C10-C11 -118° | 2.57 |
| 4 | H19-N1-C2-C3 26°; C4-C5-C6-C7 62°; C5-C6-C7-O8 -116°; C6-C7-C9-C10 71°; C7-C9-C10-C11 -113° | 3.25 |